# Computed geometry of N#CN1CCO[C@H](CN)C1, C6H11N3O (gas phase, Å, at the energy minimum)

Rotational constants (GHz): 2.404, 0.890, 0.718

21
N#CN1CCO[C@H](CN)C1 C6H11N3O
H -0.1482 0.3714 2.3251
H 0.8027 -2.1634 0.9152
H 1.7771 -1.1035 1.9604
C -0.3172 -0.6252 1.9041
C 0.8519 0.5436 -1.9846
N 1.1048 1.9070 -1.5327
C 0.9509 -1.1326 1.2540
H 1.8360 1.8951 -0.8339
O 1.3230 -0.3163 0.1592
C 0.3158 -0.2971 -0.8456
H -0.8538 1.2886 0.0054
H 1.4351 2.4751 -2.2998
H 0.1026 0.5707 -2.7770
H 1.7377 0.0363 -2.3806
H -1.7758 0.1704 -1.0238
N -3.6978 -0.2686 1.7213
H 0.1476 -1.3227 -1.1976
H -0.6360 -1.2983 2.6974
C -0.9847 0.2426 -0.2798
C -2.6087 -0.3920 1.3351
N -1.3629 -0.5811 0.8779